# Calculated reaction enthalpies from bond strengths (gas phase, 298.15 K, bond dissociation enthalpies in kcal/mol, from a machine-learned potential, ±0.5 kcal/mol)

COCc1ccncn1 + Cl -> Clc1ccncn1 + COC: ΔH 10.9 kcal/mol
  broken: C-C in COCc1ccncn1 96.1, Cl-H in Cl 103.0
  formed: C-Cl in Clc1ccncn1 92.1, C-H in COC 96.1